Bonds broken and formed, computed (isolated molecules, 298.15 K, bond dissociation enthalpies in kcal/mol, ±0.5 kcal/mol)

CC(C)(C)CC=CO + N -> CC(C)(C)N + CC=CO: ΔH 7.1 kcal/mol
  broken: C-C in CC(C)(C)CC=CO 71.0, N-H in N 107.2
  formed: C-N in CC(C)(C)N 85.8, C-H in CC=CO 85.3

CC(C)(C)CC=Cc1ccccc1 + N -> CN + CC(C)CC=Cc1ccccc1: ΔH 13.4 kcal/mol
  broken: C-C in CC(C)(C)CC=Cc1ccccc1 87.6, N-H in N 107.2
  formed: C-N in CN 84.2, C-H in CC(C)CC=Cc1ccccc1 97.2